Bond lengths and angles (calculated, gas phase, atoms numbered as in the SMILES, hydrogens last)

C[S@@](=O)[C@@H]1CNC1=O:

bond: length (Å)
- C1-S2: 1.792
- S2=O3: 1.480
- S2-C4: 1.802
- C4-C5: 1.544
- C5-N6: 1.466
- N6-C7: 1.362
- C7=O8: 1.202
- C7-C4: 1.545

angle: value (degrees)
- C1-S2-O3: 107.8
- C1-S2-C4: 95.0
- O3-S2-C4: 106.8
- S2-C4-C5: 113.1
- S2-C4-C7: 113.3
- C5-C4-C7: 85.8
- C4-C5-N6: 87.2
- C5-N6-C7: 96.0
- N6-C7-O8: 133.9
- N6-C7-C4: 90.9
- O8-C7-C4: 135.2

C[S@@](=O)[C@@H]1NC(=O)[C@@H]1C1CCC1:

bond: length (Å)
- C1-S2: 1.796
- S2=O3: 1.484
- S2-C4: 1.817
- C4-N5: 1.447
- N5-C6: 1.372
- C6=O7: 1.200
- C6-C8: 1.544
- C8-C9: 1.513
- C9-C10: 1.548
- C10-C11: 1.544
- C11-C12: 1.544
- C8-C4: 1.560
- C12-C9: 1.550

angle: value (degrees)
- C1-S2-O3: 106.8
- C1-S2-C4: 95.5
- O3-S2-C4: 104.0
- S2-C4-N5: 110.2
- S2-C4-C8: 119.4
- N5-C4-C8: 88.0
- C4-N5-C6: 95.8
- N5-C6-O7: 132.8
- N5-C6-C8: 91.4
- O7-C6-C8: 135.8
- C6-C8-C9: 116.1
- C6-C8-C4: 84.8
- C9-C8-C4: 121.7
- C8-C9-C10: 116.3

C[S@@](=O)[C@@H]1NC(=O)[C@H]1C1CCC1:

bond: length (Å)
- C1-S2: 1.797
- S2=O3: 1.482
- S2-C4: 1.810
- C4-N5: 1.447
- N5-C6: 1.373
- C6=O7: 1.200
- C6-C8: 1.544
- C8-C9: 1.510
- C9-C10: 1.546
- C10-C11: 1.545
- C11-C12: 1.545
- C8-C4: 1.551
- C12-C9: 1.547

angle: value (degrees)
- C1-S2-O3: 107.1
- C1-S2-C4: 94.8
- O3-S2-C4: 106.2
- S2-C4-N5: 111.9
- S2-C4-C8: 115.3
- N5-C4-C8: 88.3
- C4-N5-C6: 95.5
- N5-C6-O7: 132.9
- N5-C6-C8: 91.3
- O7-C6-C8: 135.8
- C6-C8-C9: 116.4
- C6-C8-C4: 84.9
- C9-C8-C4: 116.6
- C8-C9-C10: 118.5

C[S@@](=O)[C@H]1NC(=O)[C@H]1C1CCC1:

bond: length (Å)
- C1-S2: 1.797
- S2=O3: 1.483
- S2-C4: 1.818
- C4-N5: 1.451
- N5-C6: 1.382
- C6=O7: 1.199
- C6-C8: 1.539
- C8-C9: 1.512
- C9-C10: 1.551
- C10-C11: 1.544
- C11-C12: 1.543
- C8-C4: 1.557
- C12-C9: 1.547

angle: value (degrees)
- C1-S2-O3: 106.7
- C1-S2-C4: 95.3
- O3-S2-C4: 104.9
- S2-C4-N5: 114.7
- S2-C4-C8: 114.8
- N5-C4-C8: 88.2
- C4-N5-C6: 95.1
- N5-C6-O7: 132.0
- N5-C6-C8: 91.5
- O7-C6-C8: 136.5
- C6-C8-C9: 117.1
- C6-C8-C4: 85.0
- C9-C8-C4: 121.0
- C8-C9-C10: 120.7